A relaxed molecule, computed positions (Å). Atoms in the order of the SMILES, hydrogens last

## NCC[C@H](F)C1CCC1

Bonds of each atom but hydrogen, with their lengths:
N1: C2 1.463, H10 1.011, H11 1.012
C2: N1 1.463, C3 1.521, H12 1.094, H13 1.091
C3: C2 1.521, C4 1.512, H14 1.092, H15 1.092
C4: C3 1.512, F5 1.405, C6 1.505, H16 1.093
F5: C4 1.405
C6: C4 1.505, C7 1.545, C9 1.546, H17 1.092
C7: C6 1.545, C8 1.545, H18 1.088, H19 1.088
C8: C7 1.545, C9 1.544, H20 1.089, H21 1.087
C9: C6 1.546, C8 1.544, H22 1.090, H23 1.087

atom x y z
N1 2.530 -1.867 1.286
C2 1.271 -2.355 0.722
C3 0.690 -1.347 -0.258
C4 0.432 0.010 0.358
F5 -0.370 -0.168 1.498
C6 -0.260 0.961 -0.581
C7 -0.778 2.311 -0.038
C8 -2.006 2.153 -0.962
C9 -1.702 0.641 -1.039
H10 3.036 -2.630 1.714
H11 2.346 -1.203 2.027
H12 0.520 -2.586 1.483
H13 1.482 -3.280 0.184
H14 -0.246 -1.732 -0.667
H15 1.389 -1.206 -1.085
H16 1.366 0.450 0.716
H17 0.389 1.121 -1.445
H18 -1.059 2.215 1.009
H19 -0.146 3.187 -0.168
H20 -1.841 2.637 -1.924
H21 -2.975 2.456 -0.573
H22 -2.233 0.092 -0.262
H23 -1.834 0.138 -1.994